Conformers of CS(=O)(=O)[C@@H]1O[C@@H]1c1ccco1, calculated (isolated molecules, atoms numbered as in the SMILES, hydrogens last, ±0.1 kcal/mol)

conformer: shape, energy above the lowest (kcal/mol)
1: C1-S2-C5-O6 18°; O6-C7-C8-C9 -112°, 0.00
2: C1-S2-C5-O6 124°; O6-C7-C8-C9 -7°, 0.45
3: C1-S2-C5-O6 -76°; O6-C7-C8-C9 -16°, 1.03
4: C1-S2-C5-O6 -78°; O6-C7-C8-C9 -98°, 1.47
5: C1-S2-C5-O6 116°; O6-C7-C8-C9 160°, 3.48